# Reaction energies, computed (isolated molecules, 298.15 K, ±0.6 kcal/mol)

| reaction | type | reaction enthalpy (kcal/mol) | ΔG (kcal/mol) |
| --- | --- | --- | --- |
| CC(Br)C1CCN(CO)C1 → C=CC1CCN(CO)C1 + Br | reverse of the addition of hydrogen bromide to the C=C bond | 19.9 | 8.7 |
| OCN1CCC(C(Br)CBr)C1 → C=CC1CCN(CO)C1 + BrBr | reverse of the addition of bromine to the C=C bond | 28.9 | 16.9 |
| CCC1CCN(CO)C1 → C=CC1CCN(CO)C1 + [H][H] | reverse of the hydrogenation of the C=C bond | 30.1 | 21.3 |
| C=CC1CCN(C=O)C1 + [H][H] → C=CC1CCN(CO)C1 | reverse of the loss of hydrogen from the alcohol | -0.6 | 8.2 |
| CN(C=O)N=O + [H][H] → CN(CO)N=O | reverse of the loss of hydrogen from the alcohol | -9.1 | -1.0 |
| CN(N=O)C(O)Cl + Cl → CN(CO)N=O + ClCl | reverse of the chlorination of a saturated carbon | 30.4 | 29.8 |
| O=NN(CO)CCl + Cl → CN(CO)N=O + ClCl | reverse of the chlorination of a saturated carbon | 27.3 | 26.5 |
| Clc1cnnc2csnc12 + Cl → c1cc2nscc2nn1 + ClCl | reverse of the chlorination of the aromatic ring | 27.2 | 26.8 |
| O=[N+]([O-])c1cc2nscc2nn1 + O → c1cc2nscc2nn1 + O[N+](=O)[O-] | reverse of the nitration of the aromatic ring with nitric acid | 24.6 | 23.3 |
| O=[N+]([O-])c1cnnc2csnc12 + O → c1cc2nscc2nn1 + O[N+](=O)[O-] | reverse of the nitration of the aromatic ring with nitric acid | 21.1 | 19.9 |
| Clc1snc2ccnnc12 + Cl → c1cc2nscc2nn1 + ClCl | reverse of the chlorination of the aromatic ring | 23.6 | 23.3 |